Computed isomers (isolated molecules, 298.15 K):

C10H13NO2S2 (±0.03 eV)

| isomer | enthalpy above the lowest of these (eV) |
| --- | --- |
| O=S(=O)(Nc1ccccc1)[C@@H]1CCCS1 | 0.000 |
| CS(=O)(=O)[C@@H]1N[C@@H](S)Cc2ccccc21 | 0.086 |
| O=S(=O)(c1ccccc1)[C@@H]1CNCSC1 | 0.504 |
| C=Cc1cccc(S(=O)(=O)NCSC)c1 | 0.893 |
| O=S(=O)(NCC1CC1)c1cccc(S)c1 | 1.179 |
| CCCSSCc1ccc([N+](=O)[O-])cc1 | 2.300 |

C6H10FNO2 (±0.009 eV)

| isomer | enthalpy above the lowest of these (eV) |
| --- | --- |
| NC(=O)[C@@H]1C[C@@H](F)C[C@@H]1O | 0.000 |
| NC(=O)[C@@H]1C[C@@H](F)C[C@H]1O | 0.040 |
| NC(=O)[C@@H]1C[C@H](F)C[C@H]1O | 0.070 |
| NC(=O)[C@@H]1C[C@H](F)C[C@@H]1O | 0.086 |